**Vibrations of O=C/C(=C\[C@@H]1CO1)C1CC1, C8H10O2 (calculated, isolated molecules, harmonic)**

Frequencies (harmonic, cm-1): 40, 58, 103, 139, 150, 195, 240, 337, 358, 467, 485, 540, 660, 752, 799, 835, 840, 866, 896, 939, 959, 964, 1006, 1052, 1075, 1084, 1098, 1131, 1156, 1163, 1188, 1202, 1219, 1248, 1283, 1324, 1421, 1434, 1444, 1474, 1518, 1526, 1697, 1738, 2973, 3112, 3149, 3154, 3161, 3180, 3182, 3210, 3236, 3250
Zero-point energy: 102.5 kcal/mol
Entropy at 298.15 K (vibrations below 60 cm^-1 counted as 60): 416.7 J/(mol K)
Rotational constants (GHz): 2.026, 0.816, 0.630